# Effects of one substituent (calculated, isolated molecules, 298.15 K, from a machine-learned potential, ±0.6 kcal/mol)

## Addition of water to the C≡N bond with O

| substituent | molecule | product | reaction enthalpy (kcal/mol) |
| --- | --- | --- | --- |
| carboxy | CS(=O)(=O)C(C#N)CC(=O)O | CS(=O)(=O)C(CC(=O)O)C(N)=O | -24.6 |
| formyl | CS(=O)(=O)C(C#N)CC=O | CS(=O)(=O)C(CC=O)C(N)=O | -24.4 |
| trimethylsilyl | C[Si](C)(C)CC(C#N)S(C)(=O)=O | C[Si](C)(C)CC(C(N)=O)S(C)(=O)=O | -23.2 |
| H | CC(C#N)S(C)(=O)=O | CC(C(N)=O)S(C)(=O)=O | -22.9 |
| vinyl | C=CCC(C#N)S(C)(=O)=O | C=CCC(C(N)=O)S(C)(=O)=O | -22.6 |
| cyclobutyl | CS(=O)(=O)C(C#N)CC1CCC1 | CS(=O)(=O)C(CC1CCC1)C(N)=O | -22.5 |
| 2-hydroxyethyl | CS(=O)(=O)C(C#N)CCCO | CS(=O)(=O)C(CCCO)C(N)=O | -21.3 |

## Bond dissociation enthalpy

| substituent | molecule | product | bond dissociation enthalpy (kcal/mol) |
| --- | --- | --- | --- |
| methylthio | CSCC(=O)SCC1CC1 | CSCC(=O)[S] + [CH2]C1CC1 | 70.5 |
| 2-furyl | O=C(Cc1ccco1)SCC1CC1 | O=C([S])Cc1ccco1 + [CH2]C1CC1 | 73.8 |
| amino | NCC(=O)SCC1CC1 | NCC(=O)[S] + [CH2]C1CC1 | 74.1 |
| methyl | CCC(=O)SCC1CC1 | CCC(=O)[S] + [CH2]C1CC1 | 75.1 |
| H | CC(=O)SCC1CC1 | CC(=O)[S] + [CH2]C1CC1 | 75.3 |
| methoxymethyl | COCCC(=O)SCC1CC1 | COCCC(=O)[S] + [CH2]C1CC1 | 75.4 |

| substituent | molecule | product | bond dissociation enthalpy (kcal/mol) |
| --- | --- | --- | --- |
| phenyl | O=C(O)CC(O)Cc1ccccc1 | O=C(O)C[CH]O + [CH2]c1ccccc1 | 75.5 |
| formyl | O=CCC(O)CC(=O)O | [CH2]C=O + O=C(O)C[CH]O | 80.0 |
| amino | NCC(O)CC(=O)O | [CH2]N + O=C(O)C[CH]O | 80.9 |
| carboxy | O=C(O)CC(O)CC(=O)O | [CH2]C(=O)O + O=C(O)C[CH]O | 83.5 |
| methoxy | COCC(O)CC(=O)O | [CH2]OC + O=C(O)C[CH]O | 83.9 |
| cyclopropyl | O=C(O)CC(O)CC1CC1 | O=C(O)C[CH]O + [CH2]C1CC1 | 84.0 |
| carbamoyl | NC(=O)CC(O)CC(=O)O | [CH2]C(N)=O + O=C(O)C[CH]O | 85.5 |
| acetoxy | CC(=O)OCC(O)CC(=O)O | [CH2]OC(C)=O + O=C(O)C[CH]O | 85.7 |
| benzyl | O=C(O)CC(O)CCc1ccccc1 | O=C(O)C[CH]O + [CH2]Cc1ccccc1 | 88.2 |
| fluoro | O=C(O)CC(O)CF | O=C(O)C[CH]O + [CH2]F | 88.4 |
| aminomethyl | NCCC(O)CC(=O)O | [CH2]CN + O=C(O)C[CH]O | 89.4 |
| dimethylphosphoryl | CP(C)(=O)CC(O)CC(=O)O | [CH2]P(C)(C)=O + O=C(O)C[CH]O | 89.7 |